# Conformers (computed, gas phase, atoms numbered as in the SMILES, hydrogens last, from a machine-learned potential, ±0.4 kJ/mol)

## CC(=O)c1cccc(CCCO)c1

| conformer | shape | relative energy (kJ/mol) |
| --- | --- | --- |
| 1 | C1-C2-C4-C5 178°; C7-C8-C9-C10 78°; C8-C9-C10-C11 59°; C9-C10-C11-O12 58°; C10-C11-O12-H26 174° | 0.0 |
| 2 | C1-C2-C4-C5 2°; C7-C8-C9-C10 102°; C8-C9-C10-C11 -60°; C9-C10-C11-O12 -58°; C10-C11-O12-H26 -178° | 0.1 |
| 3 | C1-C2-C4-C5 5°; C7-C8-C9-C10 83°; C8-C9-C10-C11 61°; C9-C10-C11-O12 60°; C10-C11-O12-H26 -171° | 0.3 |
| 4 | C1-C2-C4-C5 180°; C7-C8-C9-C10 98°; C8-C9-C10-C11 -61°; C9-C10-C11-O12 -59°; C10-C11-O12-H26 -178° | 0.7 |
| 5 | C1-C2-C4-C5 1°; C7-C8-C9-C10 96°; C8-C9-C10-C11 -61°; C9-C10-C11-O12 -57°; C10-C11-O12-H26 -67° | 0.8 |

## CC(=O)c1cccc(CCN)c1

| conformer | shape | relative energy (kJ/mol) |
| --- | --- | --- |
| 1 | C1-C2-C4-C5 180°; C7-C8-C9-C10 81°; C8-C9-C10-N11 62°; C9-C10-N11-H23 176° | 0.0 |
| 2 | C1-C2-C4-C5 179°; C7-C8-C9-C10 97°; C8-C9-C10-N11 -64°; C9-C10-N11-H23 66° | 0.7 |
| 3 | C1-C2-C4-C5 2°; C7-C8-C9-C10 77°; C8-C9-C10-N11 61°; C9-C10-N11-H23 -57° | 1.2 |
| 4 | C1-C2-C4-C5 -2°; C7-C8-C9-C10 -91°; C8-C9-C10-N11 179°; C9-C10-N11-H23 -176° | 3.2 |
| 5 | C1-C2-C4-C5 177°; C7-C8-C9-C10 87°; C8-C9-C10-N11 178°; C9-C10-N11-H23 65° | 4.1 |

## CC(=O)c1cccc(CCS(C)(=O)=O)c1

| conformer | shape | relative energy (kJ/mol) |
| --- | --- | --- |
| 1 | C1-C2-C4-C5 -180°; C7-C8-C9-C10 73°; C8-C9-C10-S11 65°; C9-C10-S11-C12 -85° | 0.0 |
| 2 | C1-C2-C4-C5 3°; C7-C8-C9-C10 109°; C8-C9-C10-S11 -66°; C9-C10-S11-C12 85° | 0.3 |
| 3 | C1-C2-C4-C5 178°; C7-C8-C9-C10 106°; C8-C9-C10-S11 -67°; C9-C10-S11-C12 85° | 2.8 |
| 4 | C1-C2-C4-C5 4°; C7-C8-C9-C10 100°; C8-C9-C10-S11 -178°; C9-C10-S11-C12 -178° | 4.8 |

## CC(=O)c1cccc(CCS)c1

| conformer | shape | relative energy (kJ/mol) |
| --- | --- | --- |
| 1 | C1-C2-C4-C5 2°; C7-C8-C9-C10 104°; C8-C9-C10-S11 -66°; C9-C10-S11-H23 63° | 0.0 |
| 2 | C1-C2-C4-C5 -178°; C7-C8-C9-C10 76°; C8-C9-C10-S11 65°; C9-C10-S11-H23 -63° | 0.3 |
| 3 | C1-C2-C4-C5 1°; C7-C8-C9-C10 72°; C8-C9-C10-S11 66°; C9-C10-S11-H23 -60° | 1.6 |
| 4 | C1-C2-C4-C5 -2°; C7-C8-C9-C10 -89°; C8-C9-C10-S11 178°; C9-C10-S11-H23 64° | 2.7 |
| 5 | C1-C2-C4-C5 2°; C7-C8-C9-C10 91°; C8-C9-C10-S11 179°; C9-C10-S11-H23 64° | 3.2 |

## CC(C)(C)CCc1cccc(C(=O)O)c1

| conformer | shape | relative energy (kJ/mol) |
| --- | --- | --- |
| 1 | C1-C2-C5-C6 61°; C2-C5-C6-C7 -180°; C5-C6-C7-C8 90°; C10-C11-C12-O13 -180°; C11-C12-O14-H32 180° | 0.0 |
| 2 | C1-C2-C5-C6 61°; C2-C5-C6-C7 -180°; C5-C6-C7-C8 89°; C10-C11-C12-O13 1°; C11-C12-O14-H32 -180° | 0.3 |
| 3 | C1-C2-C5-C6 -170°; C2-C5-C6-C7 -68°; C5-C6-C7-C8 121°; C10-C11-C12-O13 -179°; C11-C12-O14-H32 -180° | 5.1 |

## CC(C)(C)CCc1cccc(C(C)(C)C)c1

| conformer | shape | relative energy (kJ/mol) |
| --- | --- | --- |
| 1 | C1-C2-C5-C6 -61°; C2-C5-C6-C7 180°; C5-C6-C7-C8 90°; C10-C11-C12-C13 0° | 0.0 |
| 2 | C1-C2-C5-C6 -74°; C2-C5-C6-C7 66°; C5-C6-C7-C8 62°; C10-C11-C12-C13 121° | 3.7 |
| 3 | C1-C2-C5-C6 -172°; C2-C5-C6-C7 -69°; C5-C6-C7-C8 123°; C10-C11-C12-C13 -119° | 4.3 |
| 4 | C1-C2-C5-C6 67°; C2-C5-C6-C7 -168°; C5-C6-C7-C8 142°; C10-C11-C12-C13 -119° | 5.0 |
| 5 | C1-C2-C5-C6 61°; C2-C5-C6-C7 180°; C5-C6-C7-C8 2°; C10-C11-C12-C13 60° | 5.6 |